Proton affinities, calculated (isolated molecules, 298.15 K, ±1.9 kJ/mol):

COc1coc(Cl)n1:

ion formed,atom,proton affinity (kJ/mol)
COc1coc(Cl)[nH+]1,N,873.7
C[OH+]c1coc(Cl)n1,O,740.4

N#CC1NCCC1N:

ion formed,atom,proton affinity (kJ/mol)
N#CC1[NH2+]CCC1N,N,912.0
N#CC1NCCC1[NH3+],N,905.6
[NH+]#CC1NCCC1N,N,821.0

NCNc1ccccc1:

ion formed,atom,proton affinity (kJ/mol)
NC[NH2+]c1ccccc1,N,930.2
[NH3+]CNc1ccccc1,N,916.7

NC1CCCC1Cl:

ion formed,atom,proton affinity (kJ/mol)
[NH3+]C1CCCC1Cl,N,917.5